**Geometry, calculated (isolated molecules, Å, at the energy minimum)**

33
C12H17NO3
C -1.9779 0.0174 -1.2123
O 2.9263 -1.7576 -1.1619
C 1.3106 0.3927 -0.3940
H -2.1788 1.7998 1.6433
H -3.1541 -1.7164 -1.6749
C 4.2802 -1.8436 0.7892
C -2.9354 -0.9512 -0.9408
H -1.4458 -0.0101 -2.1550
H -0.9144 3.0234 -0.2047
H 2.0288 -0.2213 -2.0659
O 1.6568 2.7536 -0.0814
H 0.5585 -0.3963 -0.2976
N -4.6400 -1.8735 0.5221
H -4.8097 -2.0431 1.4994
H 1.9390 2.6940 -1.0003
H 5.0240 -1.0865 1.0372
C 0.7211 1.7045 0.1052
C 3.2185 -1.2504 -0.0949
H -3.8777 0.0935 2.1350
C -0.6103 2.0419 -0.5696
H -4.5383 -2.7376 0.0165
C -3.3395 0.0624 1.1961
H -0.4385 2.1259 -1.6433
H 0.5637 1.6267 1.1835
C 2.5463 0.0066 0.4022
C -2.3805 1.0258 0.9126
H 3.2771 0.8196 0.3650
C -3.6281 -0.9415 0.2704
H 2.2911 -0.1276 1.4567
H 4.7515 -2.6857 0.2929
H 3.8307 -2.1711 1.7271
O 1.6260 0.6015 -1.7636
C -1.6813 1.0240 -0.2942

Structure: CC(=O)C[C@H](O)[C@@H](O)Cc1ccc(N)cc1